Effects of one substituent, calculated (isolated molecules, 298.15 K, from a machine-learned potential, ±2 kJ/mol)

Bond dissociation enthalpy:

| substituent | molecule | product | bond dissociation enthalpy (kJ/mol) |
| --- | --- | --- | --- |
| H | C=CC(OC(C)=O)Oc1ccccc1 | C=CC([O])Oc1ccccc1 + C[C]=O | 412.4 |
| nitro | C=CC(OC(=O)C[N+](=O)[O-])Oc1ccccc1 | C=CC([O])Oc1ccccc1 + O=[C]C[N+](=O)[O-] | 412.9 |
| carbamoyl | C=CC(OC(=O)CC(N)=O)Oc1ccccc1 | C=CC([O])Oc1ccccc1 + NC(=O)C[C]=O | 416.3 |
| dimethylamino | C=CC(OC(=O)CN(C)C)Oc1ccccc1 | C=CC([O])Oc1ccccc1 + CN(C)C[C]=O | 402.6 |
| aminomethyl | C=CC(OC(=O)CCN)Oc1ccccc1 | C=CC([O])Oc1ccccc1 + NCC[C]=O | 413.3 |
| dihydroxyboryl | C=CC(OC(=O)CB(O)O)Oc1ccccc1 | C=CC([O])Oc1ccccc1 + O=[C]CB(O)O | 412.5 |
| tert-butyl | C=CC(OC(=O)CC(C)(C)C)Oc1ccccc1 | C=CC([O])Oc1ccccc1 + CC(C)(C)C[C]=O | 414.1 |

Deprotonation enthalpy:

| substituent | molecule | product | deprotonation enthalpy (kJ/mol) |
| --- | --- | --- | --- |
| nitro | NC(F)C(=O)NC[N+](=O)[O-] | NC(F)C(=O)N[CH-][N+](=O)[O-] | 1432.6 |
| acetyl | CC(=O)CNC(=O)C(N)F | CC(=O)[CH-]NC(=O)C(N)F | 1463.5 |
| carboxy | NC(F)C(=O)NCC(=O)O | NC(F)C(=O)N[CH-]C(=O)O | 1480.6 |
| cyano | N#CCNC(=O)C(N)F | N#C[CH-]NC(=O)C(N)F | 1505.7 |
| formyl | NC(F)C(=O)NCC=O | NC(F)C(=O)N[CH-]C=O | 1451.7 |
| methylsulfonyl | CS(=O)(=O)CNC(=O)C(N)F | CS(=O)(=O)[CH-]NC(=O)C(N)F | 1497.7 |
| methoxycarbonyl | COC(=O)CNC(=O)C(N)F | COC(=O)[CH-]NC(=O)C(N)F | 1495.7 |
| carbamoyl | NC(=O)CNC(=O)C(N)F | NC(=O)[CH-]NC(=O)C(N)F | 1510.1 |

Proton affinity:

| substituent | molecule | product | proton affinity (kJ/mol) |
| --- | --- | --- | --- |
| fluoro | O=Cc1cncc(F)c1 | O=Cc1c[nH+]cc(F)c1 | 880.7 |
| hydroxymethyl | O=Cc1cncc(CO)c1 | O=Cc1c[nH+]cc(CO)c1 | 924.4 |
| methoxy | COc1cncc(C=O)c1 | COc1c[nH+]cc(C=O)c1 | 914.6 |
| mercapto | O=Cc1cncc(S)c1 | O=Cc1c[nH+]cc(S)c1 | 899.8 |
| nitro | O=Cc1cncc([N+](=O)[O-])c1 | O=Cc1c[nH+]cc([N+](=O)[O-])c1 | 851.6 |
| dimethylamino | CN(C)c1cncc(C=O)c1 | CN(C)c1c[nH+]cc(C=O)c1 | 947.8 |
| methylsulfonyl | CS(=O)(=O)c1cncc(C=O)c1 | CS(=O)(=O)c1c[nH+]cc(C=O)c1 | 875.1 |
| methyl | Cc1cncc(C=O)c1 | Cc1c[nH+]cc(C=O)c1 | 916.7 |
| tert-butyl | CC(C)(C)c1cncc(C=O)c1 | CC(C)(C)c1c[nH+]cc(C=O)c1 | 928.5 |
| bromo | O=Cc1cncc(Br)c1 | O=Cc1c[nH+]cc(Br)c1 | 885.0 |
| acetyl | CC(=O)c1cncc(C=O)c1 | CC(=O)c1c[nH+]cc(C=O)c1 | 894.7 |
| aminomethyl | NCc1cncc(C=O)c1 | NCc1c[nH+]cc(C=O)c1 | 930.9 |